Geometry, calculated (gas phase, Å, at the energy minimum)

C1CC[C@H]2[C@H](C1)CCSC[C@@H]2NC[C@H]1CCC[C@H]2NCCC[C@H]12, C20H36N2S:

Rotational constants (GHz): 0.436, 0.097, 0.094

59
C20H36N2S
C -2.116 4.954 -0.348
C -1.014 3.981 -0.783
C -0.657 3.049 0.366
C -1.838 2.120 0.726
C -3.186 2.787 0.380
C -3.078 4.288 0.646
C -4.361 2.150 1.131
C -5.218 1.227 0.274
S -4.278 0.048 -0.736
C -2.805 -0.243 0.269
C -1.639 0.740 0.084
N -0.400 0.163 0.610
C 0.172 -0.908 -0.193
C 1.557 -1.312 0.303
C 1.496 -1.797 1.752
C 2.859 -2.239 2.271
C 3.463 -3.302 1.367
C 3.552 -2.806 -0.065
N 4.107 -3.853 -0.915
C 4.351 -3.382 -2.271
C 3.026 -2.995 -2.901
C 2.315 -1.944 -2.056
C 2.180 -2.388 -0.599
H -2.673 5.299 -1.221
H -1.669 5.838 0.110
H -0.135 4.530 -1.120
H -1.353 3.388 -1.636
H 0.212 2.436 0.133
H -0.385 3.654 1.235
H -1.831 1.965 1.813
H -3.369 2.659 -0.692
H -2.733 4.440 1.674
H -4.065 4.750 0.581
H -3.996 1.602 2.002
H -5.019 2.929 1.526
H -5.790 1.810 -0.449
H -5.927 0.682 0.897
H -2.472 -1.233 -0.043
H -3.082 -0.323 1.323
H -1.495 0.883 -0.993
H -0.558 -0.148 1.560
H 0.241 -0.525 -1.212
H -0.454 -1.814 -0.236
H 2.193 -0.419 0.267
H 1.109 -1.005 2.395
H 0.795 -2.637 1.810
H 2.769 -2.615 3.291
H 3.525 -1.373 2.310
H 4.458 -3.587 1.720
H 2.846 -4.205 1.379
H 4.194 -1.905 -0.081
H 4.968 -4.191 -0.504
H 4.829 -4.180 -2.839
H 5.024 -2.509 -2.288
H 3.187 -2.621 -3.913
H 2.402 -3.889 -2.972
H 1.337 -1.732 -2.489
H 2.885 -1.008 -2.083
H 1.544 -3.282 -0.564

O=S(=O)(Nc1ccncn1)[C@H]1CCCC[C@H]2CCN[C@H]21, C13H20N4O2S:

Rotational constants (GHz): 0.573, 0.216, 0.188

40
C13H20N4O2S
O 1.616 -0.238 -2.662
S 1.741 -0.586 -1.283
O 2.103 -1.909 -0.888
N 2.896 0.440 -0.699
C 3.255 0.562 0.641
C 3.201 -0.491 1.554
C 3.594 -0.189 2.845
N 4.021 1.023 3.221
C 4.047 1.935 2.256
N 3.677 1.778 0.985
C 0.228 -0.148 -0.427
C -0.090 1.334 -0.614
C -1.036 1.887 0.446
C -2.402 1.215 0.514
C -2.356 -0.222 1.039
C -2.080 -1.315 0.006
C -3.250 -1.492 -0.988
C -2.586 -1.595 -2.357
N -1.432 -0.718 -2.195
C -0.850 -1.127 -0.920
H 2.966 1.307 -1.214
H 2.892 -1.482 1.262
H 3.575 -0.951 3.612
H 4.398 2.921 2.528
H 0.456 -0.370 0.621
H 0.834 1.911 -0.566
H -0.516 1.468 -1.607
H -1.171 2.951 0.244
H -0.557 1.817 1.428
H -2.871 1.245 -0.472
H -3.034 1.806 1.180
H -3.315 -0.467 1.501
H -1.617 -0.277 1.844
H -1.932 -2.244 0.559
H -3.860 -2.361 -0.751
H -3.895 -0.613 -0.962
H -2.295 -2.635 -2.559
H -3.222 -1.251 -3.170
H -0.763 -0.806 -2.950
H -0.372 -2.113 -1.004

O=S(=O)(Nc1ccncn1)[C@H]1CCCC[C@@H]2CCN[C@H]21, C13H20N4O2S:

Rotational constants (GHz): 0.727, 0.197, 0.169

40
C13H20N4O2S
O 0.662 1.748 2.174
S 0.313 1.158 0.919
O -0.959 1.492 0.345
N 1.538 1.447 -0.147
C 1.903 2.731 -0.542
C 1.762 3.865 0.261
C 2.205 5.053 -0.288
N 2.754 5.145 -1.506
C 2.843 3.996 -2.167
N 2.443 2.792 -1.759
C 0.437 -0.622 1.056
C -0.378 -1.007 2.301
C -0.739 -2.494 2.406
C -2.051 -2.865 1.713
C -2.034 -2.833 0.187
C -1.503 -1.538 -0.413
C -1.666 -1.448 -1.931
C -0.576 -0.461 -2.322
N 0.573 -0.807 -1.462
C 0.020 -1.388 -0.212
H 1.474 0.762 -0.917
H 1.339 3.814 1.250
H 2.122 5.975 0.272
H 3.286 4.037 -3.153
H 1.499 -0.795 1.242
H 0.192 -0.696 3.174
H -1.304 -0.427 2.319
H -0.848 -2.727 3.466
H 0.081 -3.121 2.045
H -2.351 -3.864 2.034
H -2.823 -2.180 2.073
H -3.050 -3.005 -0.175
H -1.426 -3.661 -0.192
H -2.011 -0.682 0.037
H -1.470 -2.423 -2.385
H -2.665 -1.129 -2.222
H -0.890 0.558 -2.095
H -0.281 -0.508 -3.368
H 1.129 -1.510 -1.929
H 0.446 -2.386 -0.086

C#CBCC(C)C, C6H11B:

Rotational constants (GHz): 4.501, 1.478, 1.314

18
C6H11B
C -0.902 -1.666 2.763
C -0.045 -1.588 1.908
B 1.027 -1.487 0.835
C 1.121 -0.276 -0.142
C -0.084 0.651 -0.283
C -1.227 -0.068 -0.990
C 0.287 1.925 -1.032
H -1.649 -1.739 3.516
H 1.853 -2.345 0.795
H 1.983 0.287 0.255
H 1.463 -0.610 -1.128
H -0.423 0.924 0.720
H -0.921 -0.368 -1.995
H -2.100 0.579 -1.087
H -1.530 -0.963 -0.446
H 0.640 1.685 -2.037
H 1.080 2.469 -0.519
H -0.572 2.590 -1.131